Tautomeric equilibria (calculated, gas phase, 298.15 K, machine-learned potential, ±3 kJ/mol)

| tautomer A | tautomer B | ΔH (A to B) (kJ/mol) | ΔG (A to B) (kJ/mol) | B at equilibrium (%) |
| --- | --- | --- | --- | --- |
| C=C(O)CC(=O)Nc1cccc(NC(=C)O)c1 | CC(=O)CC(=O)Nc1cccc(NC(C)=O)c1 | -150.3 | -156.1 | >99 |
| CC(O)=CC(O)=Nc1cccc(N=C(C)O)c1 | CC(=O)CC(=O)Nc1cccc(NC(C)=O)c1 | -86.6 | -92.1 | >99 |
| C=C(O)Nc1cccc(N=C(O)CC(C)=O)c1 | CC(=O)CC(=O)Nc1cccc(NC(C)=O)c1 | -157.1 | -160.2 | >99 |
| CC(=O)Nc1cccc(N=C(O)C=C(C)O)c1 | CC(=O)CC(=O)Nc1cccc(NC(C)=O)c1 | -45.8 | -50.2 | >99 |